**Computed bonds broken and formed (gas phase, 298.15 K, bond dissociation enthalpies in kJ/mol, ±2 kJ/mol)**

CC(=O)Nc1csnn1 + methane (C) → acetone (CC(C)=O) + Nc1csnn1: ΔH 62 kJ/mol
  broken: C-N in CC(=O)Nc1csnn1 358, C-H in methane (C) 438
  formed: C-C in acetone (CC(C)=O) 352, N-H in Nc1csnn1 382